## Isomers of C12H22O, calculated (gas phase, 298.15 K, machine-learned potential, ±1 kJ/mol)

isomer: enthalpy above the lowest of these (kJ/mol)
- CC(C)(C)[C@@H]1CC[C@H]([C@H]2CO2)CC1: 21
- CC(C)(C)[C@@H]1CC[C@@H]([C@H]2CO2)CC1: 0